Computed reaction enthalpies from bond strengths (isolated molecules, 298.15 K, bond dissociation enthalpies in kJ/mol, ±2 kJ/mol):

COC(=O)CN(C)C + methane (C) → ethane (CC) + CNCC(=O)OC; broken C-N in COC(=O)CN(C)C 334.8, C-H in methane (C) 438.0; formed C-C in ethane (CC) 376.5, N-H in CNCC(=O)OC 407.4; ΔH 772.8 - 783.9 = -11.1 kJ/mol

COC(=O)CS + hydrogen peroxide (OO) → COC(=O)O + OCS; broken C-C in COC(=O)CS 357.5, O-O in hydrogen peroxide (OO) 209.5; formed C-O in COC(=O)O 468.3, C-O in OCS 372.7; ΔH 567.0 - 841.0 = -274.0 kJ/mol